# Computed geometry and vibrations (isolated molecules, Å, at the energy minimum)

## CO[C@@H]1C[C@@]2(Cl)[C@@H](CO[C@](F)(Cc3ccccc3)[C@@]2(F)Br)O1, C15H16BrClF2O3

Harmonic vibrations (cm^-1): 24, 28, 37, 45, 67, 108, 129, 130, 167, 173, 197, 199, 219, 226, 239, 256, 269, 296, 320, 324, 343, 380, 404, 411, 420, 476, 501, 509, 546, 573, 593, 629, 639, 682, 704, 714, 718, 762, 797, 831, 856, 859, 875, 890, 925, 933, 977, 987, 1005, 1008, 1020, 1030, 1036, 1051, 1059, 1071, 1107, 1113, 1120, 1143, 1156, 1162, 1173, 1186, 1190, 1198, 1201, 1233, 1235, 1247, 1257, 1272, 1278, 1314, 1337, 1363, 1366, 1371, 1379, 1399, 1404, 1430, 1477, 1479, 1488, 1490, 1499, 1515, 1522, 1535, 1635, 1656, 3020, 3023, 3053, 3073, 3083, 3099, 3104, 3134, 3152, 3157, 3168, 3175, 3180, 3189, 3198, 3208
Zero-point energy: 183.9 kcal/mol
Entropy at 298.15 K (vibrations below 60 cm^-1 counted as 60): 612.2 J/(mol K)
Rotational constants (GHz): 0.382, 0.142, 0.129

38
CO[C@@H]1C[C@@]2(Cl)[C@@H](CO[C@](F)(Cc3ccccc3)[C@@]2(F)Br)O1 C15H16BrClF2O3
C -0.9824 -4.4923 3.2950
O -1.6600 -3.7439 2.2976
C -1.6966 -2.3851 2.5876
C -2.5478 -1.7013 1.5045
C -1.6715 -0.5345 1.0725
Cl -1.9488 0.7968 2.2501
C -0.2896 -1.1334 1.2977
C 0.7843 -0.0664 1.2891
O 0.4120 0.9986 0.3980
C -0.2789 0.6207 -0.7286
F 0.4262 -0.3934 -1.3526
C -0.3755 1.8093 -1.6684
C 0.9770 2.2577 -2.1483
C 1.5156 1.7470 -3.3276
C 2.7717 2.1521 -3.7656
C 3.5033 3.0740 -3.0258
C 2.9729 3.5883 -1.8471
C 1.7171 3.1816 -1.4122
C -1.7057 0.0572 -0.3499
F -2.6037 1.0728 -0.4236
Br -2.2752 -1.2454 -1.6767
O -0.3966 -1.7941 2.5375
H -1.0767 -5.5379 3.0215
H 0.0701 -4.2155 3.3411
H -1.4406 -4.3293 4.2737
H -2.0538 -2.2267 3.6076
H -2.6748 -2.4093 0.6899
H -3.5198 -1.3847 1.8676
H -0.1205 -1.8580 0.4936
H 1.7487 -0.4677 0.9841
H 0.8600 0.3837 2.2745
H -0.8813 2.6104 -1.1343
H -1.0055 1.5154 -2.5081
H 0.9493 1.0262 -3.9029
H 3.1766 1.7499 -4.6835
H 4.4779 3.3930 -3.3670
H 3.5353 4.3072 -1.2683
H 1.3073 3.5770 -0.4926

## CO[C@@H]1C[C@@]2(Cl)[C@@H](CO[C@](F)(Cc3ccccc3)[C@]2(F)Br)O1, C15H16BrClF2O3

Harmonic vibrations (cm^-1): 10, 39, 47, 67, 83, 97, 118, 124, 152, 169, 194, 205, 223, 232, 252, 266, 297, 306, 315, 331, 345, 377, 412, 416, 443, 458, 484, 501, 522, 572, 582, 608, 629, 668, 704, 714, 721, 782, 821, 836, 846, 858, 869, 911, 920, 931, 979, 987, 1006, 1019, 1023, 1032, 1042, 1051, 1057, 1083, 1098, 1106, 1125, 1139, 1158, 1172, 1173, 1186, 1192, 1201, 1201, 1221, 1237, 1242, 1258, 1265, 1282, 1314, 1337, 1353, 1361, 1365, 1370, 1389, 1401, 1443, 1479, 1484, 1489, 1490, 1500, 1519, 1522, 1535, 1635, 1655, 3022, 3032, 3060, 3068, 3092, 3095, 3101, 3146, 3156, 3158, 3164, 3168, 3181, 3189, 3198, 3208
Zero-point energy: 183.9 kcal/mol
Entropy at 298.15 K (vibrations below 60 cm^-1 counted as 60): 610.9 J/(mol K)
Rotational constants (GHz): 0.352, 0.154, 0.125

38
CO[C@@H]1C[C@@]2(Cl)[C@@H](CO[C@](F)(Cc3ccccc3)[C@]2(F)Br)O1 C15H16BrClF2O3
C 0.1849 5.2950 -1.9308
O 0.8194 4.0583 -2.2206
C 1.2510 3.4010 -1.0760
C 2.0412 2.1539 -1.5274
C 1.3803 1.0463 -0.7234
Cl 2.1218 1.0524 0.9076
C -0.0427 1.5983 -0.6587
C -0.9189 0.7415 0.2144
O -0.9695 -0.5307 -0.4352
C 0.2279 -1.2475 -0.5445
F -0.0708 -2.2513 -1.4165
C 0.6518 -1.8939 0.7721
C -0.4641 -2.7066 1.3729
C -1.2447 -2.1774 2.3990
C -2.2812 -2.9161 2.9591
C -2.5481 -4.1992 2.4967
C -1.7714 -4.7381 1.4765
C -0.7359 -3.9969 0.9196
C 1.2991 -0.3686 -1.2894
F 0.8537 -0.2381 -2.5729
Br 3.0251 -1.2383 -1.3930
O 0.1490 2.9400 -0.2825
H -0.0977 5.7320 -2.8827
H -0.7018 5.1427 -1.3168
H 0.8739 5.9658 -1.4119
H 1.8139 4.0806 -0.4334
H 1.8616 2.0036 -2.5901
H 3.1067 2.2373 -1.3419
H -0.4481 1.5431 -1.6743
H -0.5342 0.6678 1.2325
H -1.9449 1.0955 0.2409
H 1.5170 -2.5213 0.5659
H 0.9682 -1.1250 1.4701
H -1.0367 -1.1815 2.7696
H -2.8758 -2.4916 3.7559
H -3.3524 -4.7763 2.9301
H -1.9711 -5.7369 1.1148
H -0.1369 -4.4196 0.1246

## CO[C@@H]1C[C@@]2(OC)CCC[C@@H](S(N)(=O)=O)[C@@H]2CN1, C11H22N2O4S

Harmonic vibrations (cm^-1): 46, 51, 71, 88, 113, 122, 144, 164, 182, 192, 214, 232, 240, 262, 270, 296, 302, 338, 353, 366, 408, 419, 436, 449, 464, 497, 510, 543, 546, 584, 600, 648, 701, 731, 792, 813, 819, 872, 890, 902, 915, 939, 956, 983, 1009, 1042, 1046, 1061, 1090, 1097, 1121, 1122, 1131, 1147, 1156, 1164, 1177, 1178, 1184, 1188, 1207, 1220, 1240, 1243, 1248, 1276, 1282, 1312, 1332, 1350, 1363, 1372, 1378, 1384, 1393, 1398, 1399, 1404, 1444, 1465, 1473, 1480, 1492, 1496, 1501, 1506, 1509, 1512, 1515, 1517, 1520, 1592, 2985, 2998, 3014, 3030, 3033, 3035, 3037, 3044, 3046, 3052, 3075, 3086, 3087, 3091, 3094, 3110, 3132, 3133, 3139, 3537, 3551, 3650
Zero-point energy: 217.5 kcal/mol
Entropy at 298.15 K (vibrations below 60 cm^-1 counted as 60): 567.7 J/(mol K)
Rotational constants (GHz): 0.690, 0.273, 0.229

40
CO[C@@H]1C[C@@]2(OC)CCC[C@@H](S(N)(=O)=O)[C@@H]2CN1 C11H22N2O4S
C 2.3241 0.7648 -3.5418
O 1.1124 0.8167 -2.8283
C 1.1966 1.6478 -1.6638
C 1.7464 0.8875 -0.4639
C 0.7626 -0.0965 0.1737
O 0.4068 -1.1744 -0.6937
C 1.4537 -1.9778 -1.1842
C 1.3475 -0.6302 1.4814
C 0.3871 -1.5938 2.1578
C -0.9632 -0.9281 2.3965
C -1.5479 -0.3752 1.0944
S -3.1184 0.4088 1.4295
N -3.9444 -0.7493 2.2662
O -3.8284 0.5887 0.2005
O -2.8765 1.5105 2.3117
C -0.5765 0.6197 0.4376
C -1.0724 1.2449 -0.8628
N -0.0736 2.2034 -1.3330
H 3.1448 0.3603 -2.9389
H 2.1688 0.1132 -4.3972
H 2.6184 1.7579 -3.8964
H 1.8729 2.4764 -1.9041
H 2.6686 0.3709 -0.7347
H 2.0114 1.6232 0.2976
H 2.0256 -2.4503 -0.3809
H 2.1327 -1.4171 -1.8276
H 0.9830 -2.7562 -1.7788
H 1.5411 0.2220 2.1380
H 2.3129 -1.1037 1.2926
H 0.2530 -2.4786 1.5331
H 0.7982 -1.9288 3.1108
H -1.6592 -1.6390 2.8380
H -0.8425 -0.0984 3.0983
H -1.7809 -1.1835 0.3995
H -4.0808 -0.4809 3.2299
H -4.8133 -0.9574 1.7960
H -0.3852 1.4280 1.1495
H -1.2797 0.4543 -1.5895
H -1.9921 1.7960 -0.6930
H -0.4337 2.7241 -2.1202

## CO[C@@H]1C[C@@]2(S)CCC[C@@H](Br)[C@@]2(OC)C1, C11H19BrO2S

Harmonic vibrations (cm^-1): 64, 68, 110, 116, 145, 148, 175, 186, 208, 229, 236, 255, 266, 276, 298, 336, 352, 374, 386, 446, 454, 470, 510, 520, 555, 648, 705, 724, 784, 827, 849, 865, 893, 898, 938, 952, 975, 1009, 1031, 1062, 1075, 1083, 1121, 1131, 1137, 1144, 1165, 1179, 1187, 1189, 1197, 1222, 1230, 1249, 1260, 1262, 1279, 1297, 1313, 1330, 1355, 1360, 1372, 1381, 1392, 1402, 1473, 1478, 1483, 1488, 1493, 1495, 1502, 1508, 1513, 1518, 1532, 2717, 2992, 2998, 3030, 3037, 3046, 3049, 3057, 3060, 3074, 3093, 3094, 3101, 3115, 3117, 3117, 3136, 3142, 3150
Zero-point energy: 181.9 kcal/mol
Entropy at 298.15 K (vibrations below 60 cm^-1 counted as 60): 525.0 J/(mol K)
Rotational constants (GHz): 0.539, 0.339, 0.269

34
CO[C@@H]1C[C@@]2(S)CCC[C@@H](Br)[C@@]2(OC)C1 C11H19BrO2S
C -0.7984 -3.6722 0.8826
O -1.2865 -2.4176 0.4623
C -0.2841 -1.6391 -0.1654
C 0.8051 -1.1587 0.8114
C 1.0754 0.2938 0.4140
S 1.9197 1.2419 1.7182
C 1.9878 0.3532 -0.8195
C 2.0243 1.7318 -1.4629
C 0.6177 2.1770 -1.8489
C -0.3022 2.1467 -0.6411
Br -2.0924 2.7133 -1.2140
C -0.3622 0.8079 0.0863
O -0.9968 0.9970 1.3480
C -2.3360 0.5613 1.5415
C -0.9312 -0.3609 -0.7215
H -0.0235 -3.5697 1.6466
H -1.6382 -4.2197 1.2999
H -0.3860 -4.2326 0.0374
H 0.1516 -2.2348 -0.9759
H 1.7186 -1.7521 0.7892
H 0.3950 -1.1893 1.8212
H 0.8845 1.2523 2.5642
H 2.9884 0.0334 -0.5215
H 1.6346 -0.3776 -1.5522
H 2.4613 2.4519 -0.7698
H 2.6576 1.7120 -2.3504
H 0.6277 3.1876 -2.2555
H 0.2197 1.5270 -2.6308
H -0.0096 2.8996 0.0871
H -2.4103 -0.5259 1.5152
H -3.0165 0.9997 0.8131
H -2.6071 0.9167 2.5323
H -0.6742 -0.2287 -1.7706
H -2.0139 -0.4253 -0.6705